**Proton affinities (calculated, isolated molecules, 298.15 K, ±1.8 kJ/mol)**

CCc1cn(C)cn1

{"ion_formed": "CCc1cn(C)c[nH+]1", "atom": "N", "proton_affinity_kj_per_mol": 981.6}

O=C(O)C1C=C1

{"ion_formed": "OC(=[OH+])C1C=C1", "atom": "O", "proton_affinity_kj_per_mol": 829.4}